# Bond lengths and angles, computed (isolated molecules, atoms numbered as in the SMILES, hydrogens last)

## CC[C@@H]1C[C@H](Br)CO1

bond    length (Å)
C1-C2   1.521
C2-C3   1.515
C3-C4   1.533
C4-C5   1.517
C5-Br6  1.937
C5-C7   1.516
C7-O8   1.418
O8-C3   1.444
C1-H9   1.088
C1-H10  1.088
C1-H11  1.090
C2-H12  1.093
C2-H13  1.093
C3-H14  1.093
C4-H15  1.091
C4-H16  1.087
C5-H17  1.086
C7-H18  1.087
C7-H19  1.095

angle      value (degrees)
C1-C2-C3   112.4
C2-C3-C4   113.8
C2-C3-O8   110.3
C4-C3-O8   106.1
C3-C4-C5   102.1
C4-C5-Br6  113.9
C4-C5-C7   101.4
Br6-C5-C7  112.5
C5-C7-O8   103.5
C7-O8-C3   109.2

## CC(C)c1ccc(F)c(C(C)C)c1

bond     length (Å)
C1-C2    1.528
C2-C3    1.527
C2-C4    1.512
C4:C5    1.391
C5:C6    1.392
C6:C7    1.378
C7-F8    1.350
C7:C9    1.392
C9-C10   1.511
C10-C11  1.523
C10-C12  1.530
C9:C13   1.393
C13:C4   1.398
C1-H14   1.091
C1-H15   1.090
C1-H16   1.089
C2-H17   1.093
C3-H18   1.091
C3-H19   1.090
C3-H20   1.089
C5-H21   1.082
C6-H22   1.080
C10-H23  1.092
C11-H24  1.089
C11-H25  1.091
C11-H26  1.090
C12-H27  1.091
C12-H28  1.090
C12-H29  1.088
C13-H30  1.082

angle       value (degrees)
C1-C2-C3    110.6
C1-C2-C4    111.2
C3-C2-C4    111.8
C2-C4-C5    120.8
C2-C4-C13   120.7
C5-C4-C13   118.4
C4-C5-C6    120.8
C5-C6-C7    118.6
C6-C7-F8    118.3
C6-C7-C9    123.3
F8-C7-C9    118.4
C7-C9-C10   119.9
C7-C9-C13   116.4
C10-C9-C13  123.8

## N#CSc1nccc(C#N)c1OC(F)(F)F

bond     length (Å)
N1#C2    1.160
C2-S3    1.689
S3-C4    1.777
C4:N5    1.321
N5:C6    1.336
C6:C7    1.385
C7:C8    1.396
C8-C9    1.433
C9#N10   1.157
C8:C11   1.390
C11-O12  1.381
O12-C13  1.368
C13-F14  1.329
C13-F15  1.311
C13-F16  1.325
C11:C4   1.397
C6-H17   1.081
C7-H18   1.079

angle       value (degrees)
N1-C2-S3    174.2
C2-S3-C4    98.7
S3-C4-N5    119.8
S3-C4-C11   117.2
N5-C4-C11   123.0
C4-N5-C6    118.2
N5-C6-C7    123.4
C6-C7-C8    118.3
C7-C8-C9    120.4
C7-C8-C11   118.4
C9-C8-C11   121.2
C8-C9-N10   178.0
C8-C11-O12  121.5
C8-C11-C4   118.6

## C=CC/C(=N/O)C(N)=O

bond    length (Å)
C1=C2   1.331
C2-C3   1.502
C3-C4   1.505
C4=N5   1.280
N5-O6   1.404
C4-C7   1.515
C7-N8   1.348
C7=O9   1.219
C1-H10  1.082
C1-H11  1.080
C2-H12  1.083
C3-H13  1.091
C3-H14  1.088
O6-H15  0.959
N8-H16  1.004
N8-H17  1.003

angle     value (degrees)
C1-C2-C3  123.3
C2-C3-C4  112.0
C3-C4-N5  115.2
C3-C4-C7  115.2
N5-C4-C7  129.5
C4-N5-O6  114.7
C4-C7-N8  118.5
C4-C7-O9  118.3
N8-C7-O9  123.1

## C=CC/C(=N\O)C(N)=O

bond    length (Å)
C1=C2   1.331
C2-C3   1.505
C3-C4   1.498
C4=N5   1.279
N5-O6   1.394
C4-C7   1.507
C7-N8   1.350
C7=O9   1.217
C1-H10  1.082
C1-H11  1.080
C2-H12  1.083
C3-H13  1.087
C3-H14  1.089
O6-H15  0.960
N8-H16  1.002
N8-H17  1.002

angle     value (degrees)
C1-C2-C3  123.4
C2-C3-C4  110.2
C3-C4-N5  126.0
C3-C4-C7  118.1
N5-C4-C7  115.9
C4-N5-O6  111.8
C4-C7-N8  115.7
C4-C7-O9  120.4
N8-C7-O9  123.9

## O=C[C@@H]1C=C(c2ccc([N+](=O)[O-])cc2)C1

bond     length (Å)
O1=C2    1.206
C2-C3    1.500
C3-C4    1.517
C4=C5    1.347
C5-C6    1.455
C6:C7    1.400
C7:C8    1.384
C8:C9    1.389
C9-N10   1.468
N10=O11  1.222
N10-O12  1.222
C9:C13   1.385
C13:C14  1.388
C5-C15   1.514
C15-C3   1.567
C14:C6   1.397
C2-H16   1.108
C3-H17   1.088
C4-H18   1.081
C7-H19   1.081
C8-H20   1.078
C13-H21  1.078
C14-H22  1.081
C15-H23  1.091
C15-H24  1.089

angle      value (degrees)
O1-C2-C3   124.7
C2-C3-C4   113.3
C2-C3-C15  113.1
C4-C3-C15  85.5
C3-C4-C5   94.4
C4-C5-C6   135.1
C4-C5-C15  93.9
C6-C5-C15  131.0
C5-C6-C7   121.1
C5-C6-C14  119.7
C7-C6-C14  119.2
C6-C7-C8   120.7
C7-C8-C9   118.5
C8-C9-N10  118.8